Bonds broken and formed (computed, gas phase, 298.15 K, bond dissociation enthalpies in kJ/mol, ±2 kJ/mol)

CSCNC(=O)NCC=O + hydrogen ([H][H]) -> NC(=O)NCC=O + dimethyl sulfide (CSC); broken N-C in CSCNC(=O)NCC=O 351.1, H-H in hydrogen ([H][H]) 435.4; formed N-H in NC(=O)NCC=O 453.6, C-H in dimethyl sulfide (CSC) 391.1; ΔH 786.5 - 844.7 = -58.2 kJ/mol